**Computed geometry (isolated molecules, Å, at the energy minimum)**

32
C12H15ClFNO2
H 3.9741 0.4078 0.3505
H 2.4620 -2.5991 -2.2254
H -1.9360 1.7108 2.9378
H -0.4610 -1.1424 1.4397
H -0.2310 0.1312 2.6342
C 3.0212 0.1485 -0.0983
O 0.0122 -2.0499 -1.5726
H 0.7231 -0.1246 -1.8666
H -4.9459 2.3188 -0.0482
H -3.7911 0.7062 -1.5283
H -4.0164 2.8192 2.1900
C -3.5153 2.1181 1.5377
O 1.9098 -1.5695 0.4726
H 3.0006 -0.9860 -2.6789
N 0.7012 0.4228 0.7482
H 0.2870 -2.0908 -0.6514
F 2.6786 1.1240 -0.9932
C -0.4073 -0.0611 1.5721
C 2.8878 -1.2995 -0.5901
C -2.2162 0.3091 -0.1330
C -2.3427 1.4945 1.9580
H 3.7859 -1.8869 -0.4045
C -3.3849 0.9304 -0.5520
H 0.8036 1.4279 0.7945
C 1.9261 -0.2221 0.9095
C 0.9033 -1.1457 -2.2068
C -4.0362 1.8374 0.2815
Cl 2.5685 -0.1837 2.6312
C -1.6876 0.5892 1.1289
H 0.6770 -1.1966 -3.2701
C 2.3587 -1.5395 -1.9887
H -1.7094 -0.3981 -0.7784
SMILES: OCC[C@@H]1O[C@](Cl)(NCc2ccccc2)[C@@H]1F

17
C5H10OSi
C -0.1596 0.7021 1.9114
C 0.1607 1.6686 -1.5176
H 0.8918 0.4457 1.9510
C 0.4739 -0.7441 -0.9043
H 0.9278 -2.2827 1.3952
H -1.1278 -2.7599 0.1984
H 0.7739 1.4253 -2.3810
H 0.9806 -3.3553 -0.7200
H -1.6806 1.3795 0.4836
O -1.0109 -0.3622 1.4790
Si 0.2726 -2.3233 0.0739
H 0.6363 2.4844 -0.9699
C -0.0278 0.4698 -0.6354
H -0.5535 1.2918 2.7283
C -0.8112 0.7394 0.5962
H -0.8032 2.0406 -1.8705
H 1.0571 -0.8196 -1.8182
SMILES: C/C(=C/[SiH3])[C@@H]1CO1